**Calculated deprotonation enthalpies of O=C(NCS)NCCc1ccccc1 (gas phase, 298.15 K, ±2 kJ/mol)**

{"ion_formed": "O=C(NC[S-])NCCc1ccccc1", "atom": "S", "deprotonation_enthalpy_kj_per_mol": 1410.1}
{"ion_formed": "O=C([N-]CS)NCCc1ccccc1", "atom": "N", "deprotonation_enthalpy_kj_per_mol": 1456.8}
{"ion_formed": "O=C([N-]CCc1ccccc1)NCS", "atom": "N", "deprotonation_enthalpy_kj_per_mol": 1465.6}